**Isomers, calculated (gas phase, 298.15 K)**

**C13H16N6O5 (±0.3 kcal/mol)**

| isomer | ΔH relative to the lowest isomer listed (kcal/mol) |
| --- | --- |
| CCOc1[nH]ncc1N(C)[C@H](O)OC(=O)c1cncnc1/C=N/O | 0.0 |
| CCOc1[nH]ncc1N(C)[C@H](O)OC(=O)c1cncnc1/C=N\O | 0.6 |

**C7H4N2O2S (±0.5 kcal/mol)**

| isomer | ΔH relative to the lowest isomer listed (kcal/mol) |
| --- | --- |
| N#Cc1c(S)cccc1[N+](=O)[O-] | 4.4 |
| N#Cc1ccc([N+](=O)[O-])cc1S | 0.0 |

**C11H15N11O2 (±0.3 kcal/mol)**

| isomer | ΔH relative to the lowest isomer listed (kcal/mol) |
| --- | --- |
| CN(C)[C@](N)(Oc1nc(N)n(C#C/C=N/O)n1)c1cc(N)nnn1 | 2.5 |
| CN(C)[C@](N)(Oc1nc(N)n(C#C/C=N\O)n1)c1cc(N)nnn1 | 0.0 |

**C7H9Br (±0.4 kcal/mol)**

| isomer | ΔH relative to the lowest isomer listed (kcal/mol) |
| --- | --- |
| BrC1=C[C@H](C2CC2)C1 | 9.5 |
| C=CCCC=C=CBr | 10.5 |
| CC#C[C@H]1CC[C@@H]1Br | 6.6 |
| C=C(/C=C/Br)C1CC1 | 0.0 |
| BrCC#CCC1CC1 | 15.4 |

**C6H10ClOP (±0.19 kcal/mol)**

| isomer | ΔH relative to the lowest isomer listed (kcal/mol) |
| --- | --- |
| CP(C)/C=C/[C@H](Cl)C=O | 0.0 |
| CP(C)/C=C\[C@H](Cl)C=O | 0.1 |

**C6H12O4 (±0.5 kcal/mol)**

| isomer | ΔH relative to the lowest isomer listed (kcal/mol) |
| --- | --- |
| CCCOCOCC(=O)O | 18.2 |
| CC(C)COC(=O)OCO | 1.3 |
| O=C(O)CCC(CO)CO | 3.9 |
| CCC[C@H](O)[C@@H](O)C(=O)O | 0.0 |

**C5H7N3O2 (±0.5 kcal/mol)**

| isomer | ΔH relative to the lowest isomer listed (kcal/mol) |
| --- | --- |
| COC(=O)c1cnnn1C | 31.7 |
| CCOC(=O)n1cncn1 | 14.5 |
| COC(=O)Cn1ccnn1 | 36.2 |
| COCOc1cnncn1 | 54.1 |
| NC(=O)n1cncc1CO | 0.0 |

**C10H17NOS (±0.2 kcal/mol)**

| isomer | ΔH relative to the lowest isomer listed (kcal/mol) |
| --- | --- |
| C=C[C@H](S/C=C\C(C)(C)C)C(N)=O | 2.3 |
| C=C[C@H](S/C=C/C(C)(C)C)C(N)=O | 0.0 |